Bond dissociation enthalpies (calculated, gas phase, 298.15 K, ±0.5 kcal/mol)

Oc1cccc2ccc(C3CC3)cc12

bond: radicals formed | bond dissociation enthalpy (kcal/mol)
O-H: [O]c1cccc2ccc(C3CC3)cc12 + hydrogen atom, [H] | 80.5
C-H: Oc1cccc2ccc([C]3CC3)cc12 + hydrogen atom, [H] | 96.5
C-H: Oc1cccc2ccc(C3[CH]C3)cc12 + hydrogen atom, [H] | 108.1
C-O: hydroxyl radical, [OH] + [c]1cccc2ccc(C3CC3)cc12 | 111.6
C-H: Oc1cccc2ccc(C3CC3)[c]c12 + hydrogen atom, [H] | 111.7
C-H: Oc1cccc2c[c]c(C3CC3)cc12 + hydrogen atom, [H] | 112.7
C-H: Oc1cccc2[c]cc(C3CC3)cc12 + hydrogen atom, [H] | 112.8
C-C: Oc1cccc2cc[c]cc12 + [CH]1CC1 | 112.8
C-H: Oc1c[c]cc2ccc(C3CC3)cc12 + hydrogen atom, [H] | 112.8
C-H: Oc1[c]ccc2ccc(C3CC3)cc12 + hydrogen atom, [H] | 113.5
C-H: Oc1cc[c]c2ccc(C3CC3)cc12 + hydrogen atom, [H] | 113.6

Oc1cccc2ccc(Cl)cc12

O-H: [O]c1cccc2ccc(Cl)cc12 + hydrogen atom, [H] | 81.9
C-Cl: Oc1cccc2cc[c]cc12 + chlorine atom, [Cl] | 97.1
C-O: hydroxyl radical, [OH] + Clc1ccc2ccc[c]c2c1 | 112.1
C-H: Oc1c[c]cc2ccc(Cl)cc12 + hydrogen atom, [H] | 112.9
C-H: Oc1cccc2[c]cc(Cl)cc12 + hydrogen atom, [H] | 113.4
C-H: Oc1[c]ccc2ccc(Cl)cc12 + hydrogen atom, [H] | 113.7
C-H: Oc1cc[c]c2ccc(Cl)cc12 + hydrogen atom, [H] | 114.1
C-H: Oc1cccc2ccc(Cl)[c]c12 + hydrogen atom, [H] | 114.1
C-H: Oc1cccc2c[c]c(Cl)cc12 + hydrogen atom, [H] | 114.5

Oc1cccc2ccc(F)cc12

O-H: [O]c1cccc2ccc(F)cc12 + hydrogen atom, [H] | 81.7
C-O: hydroxyl radical, [OH] + Fc1ccc2ccc[c]c2c1 | 112.1
C-H: Oc1c[c]cc2ccc(F)cc12 + hydrogen atom, [H] | 113.0
C-H: Oc1cccc2[c]cc(F)cc12 + hydrogen atom, [H] | 113.6
C-H: Oc1[c]ccc2ccc(F)cc12 + hydrogen atom, [H] | 113.6
C-H: Oc1cc[c]c2ccc(F)cc12 + hydrogen atom, [H] | 114.0
C-H: Oc1cccc2c[c]c(F)cc12 + hydrogen atom, [H] | 115.1
C-H: Oc1cccc2ccc(F)[c]c12 + hydrogen atom, [H] | 115.4
C-F: Oc1cccc2cc[c]cc12 + fluorine atom, [F] | 126.6

Oc1cccc2ccc(S)cc12

S-H: Oc1cccc2ccc([S])cc12 + hydrogen atom, [H] | 79.5
O-H: [O]c1cccc2ccc(S)cc12 + hydrogen atom, [H] | 80.9
C-S: Oc1cccc2cc[c]cc12 + sulfanyl radical, [SH] | 88.1
C-O: hydroxyl radical, [OH] + Sc1ccc2ccc[c]c2c1 | 112.1
C-H: Oc1c[c]cc2ccc(S)cc12 + hydrogen atom, [H] | 113.0
C-H: Oc1cccc2c[c]c(S)cc12 + hydrogen atom, [H] | 113.0
C-H: Oc1cccc2ccc(S)[c]c12 + hydrogen atom, [H] | 113.1
C-H: Oc1cccc2[c]cc(S)cc12 + hydrogen atom, [H] | 113.3
C-H: Oc1[c]ccc2ccc(S)cc12 + hydrogen atom, [H] | 113.5
C-H: Oc1cc[c]c2ccc(S)cc12 + hydrogen atom, [H] | 114.0